## Effects of one substituent (computed, isolated molecules, 298.15 K, ±2 kJ/mol)

### Bond dissociation enthalpy

substituent      molecule          product                    bond dissociation enthalpy (kJ/mol)
bromo            O=NOCCCCBr        O=NOCC[CH]CBr + [H]        405
H                CCCCON=O          C[CH]CCON=O + [H]          414
ethyl            CCCCCCON=O        CCC[CH]CCON=O + [H]        415
acetamido        CC(=O)NCCCCON=O   CC(=O)NC[CH]CCON=O + [H]   416
formyl           O=CCCCCON=O       O=CC[CH]CCON=O + [H]       417
phenyl           O=NOCCCCc1ccccc1  O=NOCC[CH]Cc1ccccc1 + [H]  417
methoxycarbonyl  COC(=O)CCCCON=O   COC(=O)C[CH]CCON=O + [H]   417
cyano            N#CCCCCON=O       N#CC[CH]CCON=O + [H]       421

substituent       molecule                      product                               bond dissociation enthalpy (kJ/mol)
2-hydroxyethyl    O=C(CCCO)Oc1ccccc1            O=C(CCCO)Oc1c[c]ccc1 + [H]            471
allyl             C=CCCC(=O)Oc1ccccc1           C=CCCC(=O)Oc1c[c]ccc1 + [H]           472
tert-butyl        CC(C)(C)CC(=O)Oc1ccccc1       CC(C)(C)CC(=O)Oc1c[c]ccc1 + [H]       472
4-methoxyphenyl   COc1ccc(CC(=O)Oc2ccccc2)cc1   COc1ccc(CC(=O)Oc2c[c]ccc2)cc1 + [H]   472
aminomethyl       NCCC(=O)Oc1ccccc1             NCCC(=O)Oc1c[c]ccc1 + [H]             472
isopropyl         CC(C)CC(=O)Oc1ccccc1          CC(C)CC(=O)Oc1c[c]ccc1 + [H]          472
methyl            CCC(=O)Oc1ccccc1              CCC(=O)Oc1c[c]ccc1 + [H]              472
4-methylphenyl    Cc1ccc(CC(=O)Oc2ccccc2)cc1    Cc1ccc(CC(=O)Oc2c[c]ccc2)cc1 + [H]    472
dimethylamino     CN(C)CC(=O)Oc1ccccc1          CN(C)CC(=O)Oc1c[c]ccc1 + [H]          472
2-oxopropyl       CC(=O)CCC(=O)Oc1ccccc1        CC(=O)CCC(=O)Oc1c[c]ccc1 + [H]        472
ethyl             CCCC(=O)Oc1ccccc1             CCCC(=O)Oc1c[c]ccc1 + [H]             472
propynyl          CC#CCC(=O)Oc1ccccc1           CC#CCC(=O)Oc1c[c]ccc1 + [H]           472
4-fluorophenyl    O=C(Cc1ccc(F)cc1)Oc1ccccc1    O=C(Cc1ccc(F)cc1)Oc1c[c]ccc1 + [H]    472
vinyl             C=CCC(=O)Oc1ccccc1            C=CCC(=O)Oc1c[c]ccc1 + [H]            472
phenyl            O=C(Cc1ccccc1)Oc1ccccc1       O=C(Cc1ccccc1)Oc1c[c]ccc1 + [H]       472
acetyl            CC(=O)CC(=O)Oc1ccccc1         CC(=O)CC(=O)Oc1c[c]ccc1 + [H]         472
2-furyl           O=C(Cc1ccco1)Oc1ccccc1        O=C(Cc1ccco1)Oc1c[c]ccc1 + [H]        472
carboxymethyl     O=C(O)CCC(=O)Oc1ccccc1        O=C(O)CCC(=O)Oc1c[c]ccc1 + [H]        472
oxiranyl          O=C(CC1CO1)Oc1ccccc1          O=C(CC1CO1)Oc1c[c]ccc1 + [H]          473
methylsulfinyl    CS(=O)CC(=O)Oc1ccccc1         CS(=O)CC(=O)Oc1c[c]ccc1 + [H]         473
silyl             O=C(C[SiH3])Oc1ccccc1         O=C(C[SiH3])Oc1c[c]ccc1 + [H]         473
methoxy           COCC(=O)Oc1ccccc1             COCC(=O)Oc1c[c]ccc1 + [H]             473
amino             NCC(=O)Oc1ccccc1              NCC(=O)Oc1c[c]ccc1 + [H]              473
methoxycarbonyl   COC(=O)CC(=O)Oc1ccccc1        COC(=O)CC(=O)Oc1c[c]ccc1 + [H]        473
methylthio        CSCC(=O)Oc1ccccc1             CSCC(=O)Oc1c[c]ccc1 + [H]             473
propargyl         C#CCCC(=O)Oc1ccccc1           C#CCCC(=O)Oc1c[c]ccc1 + [H]           473
formyl            O=CCC(=O)Oc1ccccc1            O=CCC(=O)Oc1c[c]ccc1 + [H]            473
phenoxy           O=C(COc1ccccc1)Oc1ccccc1      O=C(COc1ccccc1)Oc1c[c]ccc1 + [H]      473
acetoxy           CC(=O)OCC(=O)Oc1ccccc1        CC(=O)OCC(=O)Oc1c[c]ccc1 + [H]        473
hydroxymethyl     O=C(CCO)Oc1ccccc1             O=C(CCO)Oc1c[c]ccc1 + [H]             473
4-cyanophenyl     N#Cc1ccc(CC(=O)Oc2ccccc2)cc1  N#Cc1ccc(CC(=O)Oc2c[c]ccc2)cc1 + [H]  473
bromo             O=C(CBr)Oc1ccccc1             O=C(CBr)Oc1c[c]ccc1 + [H]             473
difluoromethyl    O=C(CC(F)F)Oc1ccccc1          O=C(CC(F)F)Oc1c[c]ccc1 + [H]          473
acetamido         CC(=O)NCC(=O)Oc1ccccc1        CC(=O)NCC(=O)Oc1c[c]ccc1 + [H]        473
cyano             N#CCC(=O)Oc1ccccc1            N#CCC(=O)Oc1c[c]ccc1 + [H]            473
trifluoromethyl   O=C(CC(F)(F)F)Oc1ccccc1       O=C(CC(F)(F)F)Oc1c[c]ccc1 + [H]       473
trifluoromethoxy  O=C(COC(F)(F)F)Oc1ccccc1      O=C(COC(F)(F)F)Oc1c[c]ccc1 + [H]      473
carbamoyl         NC(=O)CC(=O)Oc1ccccc1         NC(=O)CC(=O)Oc1c[c]ccc1 + [H]         473
methylsulfonyl    CS(=O)(=O)CC(=O)Oc1ccccc1     CS(=O)(=O)CC(=O)Oc1c[c]ccc1 + [H]     473
nitro             O=C(C[N+](=O)[O-])Oc1ccccc1   O=C(C[N+](=O)[O-])Oc1c[c]ccc1 + [H]   474

### Deprotonation enthalpy

substituent     molecule               product                    deprotonation enthalpy (kJ/mol)
cyano           N#CC(N)CC1CC1          N#CC([NH-])CC1CC1          1580
2-hydroxyethyl  NC(CCO)CC1CC1          [NH-]C(CCO)CC1CC1          1589
cyanomethyl     N#CCC(N)CC1CC1         N#CCC([NH-])CC1CC1         1593
hydroxymethyl   NC(CO)CC1CC1           [NH-]C(CO)CC1CC1           1596
2-oxopropyl     CC(=O)CC(N)CC1CC1      CC(=O)CC([NH-])CC1CC1      1615
fluoromethyl    NC(CF)CC1CC1           [NH-]C(CF)CC1CC1           1615
propargyl       C#CCC(N)CC1CC1         C#CCC([NH-])CC1CC1         1621
2-furyl         NC(CC1CC1)c1ccco1      [NH-]C(CC1CC1)c1ccco1      1623
4-aminophenyl   Nc1ccc(C(N)CC2CC2)cc1  [NH-]C(CC1CC1)c1ccc(N)cc1  1628
allyl           C=CCC(N)CC1CC1         C=CCC([NH-])CC1CC1         1631
methoxymethyl   COCC(N)CC1CC1          COCC([NH-])CC1CC1          1637
H               NCCC1CC1               [NH-]CCC1CC1               1660